Tautomers, calculated (gas phase, 298.15 K, from a machine-learned potential, ±0.02 eV)

| tautomer A | tautomer B | ΔH (A to B) (eV) | ΔG (A to B) (eV) | B at equilibrium (%) |
| --- | --- | --- | --- | --- |
| CC(C)c1nc([N+](=O)[O-])co1 | CC(C)=C1NC([N+](=O)[O-])=CO1 | 0.994 | 0.966 | <1 |
| C[Si](C)(C)c1ccc(C(=O)O)[nH]1 | C[Si](C)(C)C1=NC(=C(O)O)C=C1 | 1.217 | 1.223 | <1 |
| C[Si](C)(C)c1ccc(C(=O)O)[nH]1 | C[Si](C)(C)C1=NC(C(=O)O)C=C1 | 1.028 | 1.021 | <1 |